Relaxed molecules, calculated positions (Å). Atoms in no particular order

19
C5H8BrNO4
O 1.86 -0.77 -1.28
H -2.89 -2.53 -1.07
C 0.74 1.52 0.49
C 1.89 0.53 0.63
C -1.02 -0.28 0.23
O 3.29 0.86 -1.19
O -1.72 -0.94 -0.69
N 2.41 0.17 -0.72
H -3.05 -1.88 0.59
H 1.57 -0.39 1.10
H 2.72 0.99 1.17
Br -1.83 2.32 -0.39
H 1.09 2.44 0.05
C -2.36 -2.13 -0.21
H -0.15 0.82 -1.38
O -0.89 -0.63 1.37
C -0.41 0.98 -0.34
H -1.62 -2.83 0.14
H 0.37 1.73 1.49

Bonds of each atom but hydrogen, with their lengths:
O1: N8 1.22
C3: C4 1.52, H13 1.08, C17 1.52, H19 1.09
C4: C3 1.52, N8 1.49, H10 1.08, H11 1.09
C5: O7 1.33, O16 1.20, C17 1.51
O6: N8 1.21
O7: C5 1.33, C14 1.43
N8: O1 1.22, C4 1.49, O6 1.21
Br12: C17 1.95
C14: H2 1.09, O7 1.43, H9 1.09, H18 1.08
O16: C5 1.20
C17: C3 1.52, C5 1.51, Br12 1.95, H15 1.08

Double bonds: C5=O16, O6=N8

SMILES: COC(=O)[C@@H](Br)CC[N+](=O)[O-]

Atoms in the order of the SMILES: C14, O7, C5, O16, C17, Br12, C3, C4, N8, O6, O1


28
C10H15NSSi
C 0.74 -4.14 -1.25
H 1.72 -1.62 -3.08
H -0.70 2.29 0.14
H 0.92 0.22 1.74
N 0.37 -1.44 -0.23
H 1.33 4.41 4.96
Si -0.04 -2.49 -1.57
H 0.42 -2.38 -4.01
H 0.36 -4.57 -0.32
H 0.52 -4.85 -2.05
C 0.12 4.90 3.19
H 1.82 -4.05 -1.17
H -0.62 0.25 -0.96
C 0.32 0.65 0.94
H -2.19 -3.32 -2.49
C 0.64 -1.75 -3.15
C 0.88 4.13 4.02
H -2.31 -3.04 -0.75
C -0.01 -0.23 -0.17
H -0.91 4.62 1.25
C -1.90 -2.65 -1.68
H -0.13 5.93 3.40
C 0.15 2.90 2.01
C -0.11 1.93 0.97
C -0.30 4.20 2.04
S 1.09 2.55 3.41
H 0.20 -0.77 -3.34
H -2.37 -1.68 -1.87

Bonds of each atom but hydrogen, with their lengths:
C1: Si7 1.85, H9 1.09, H10 1.09, H12 1.09
N5: Si7 1.75, C19 1.27
Si7: C1 1.85, N5 1.75, C16 1.87, C21 1.87
C11: C17 1.36, H22 1.08, C25 1.41
C14: H4 1.09, C19 1.45, C24 1.35
C16: H2 1.09, Si7 1.87, H8 1.09, H27 1.09
C17: H6 1.08, C11 1.36, S26 1.71
C19: N5 1.27, H13 1.11, C14 1.45
C21: Si7 1.87, H15 1.09, H18 1.09, H28 1.09
C23: C24 1.45, C25 1.38, S26 1.72
C24: H3 1.08, C14 1.35, C23 1.45
C25: C11 1.41, H20 1.08, C23 1.38
S26: C17 1.71, C23 1.72

Double bonds: N5=C19, C14=C24
Aromatic bonds: C11:C17, C11:C25, C17:S26, C23:C25, C23:S26

SMILES: C[Si](C)(C)/N=C/C=C/c1cccs1

Atoms in the order of the SMILES: C1, Si7, C21, C16, N5, C19, C14, C24, C23, C25, C11, C17, S26